# Conformers (calculated, isolated molecules, atoms numbered as in the SMILES, hydrogens last, from a machine-learned potential, ±0.4 kJ/mol)

## NC(=O)/C=C\C=C/Oc1ccccc1

conformer	shape	ΔE (kJ/mol)
1	H15-N1-C2-O3 8°; N1-C2-C4-C5 178°; C4-C5-C6-C7 -179°; C6-C7-O8-C9 -156°; C7-O8-C9-C10 30°	0.0
2	H15-N1-C2-O3 3°; N1-C2-C4-C5 180°; C4-C5-C6-C7 178°; C6-C7-O8-C9 155°; C7-O8-C9-C10 -33°	0.0
3	H15-N1-C2-O3 159°; N1-C2-C4-C5 -35°; C4-C5-C6-C7 175°; C6-C7-O8-C9 154°; C7-O8-C9-C10 -34°	8.9

## NC(=O)/C=C\C=C\Oc1ccccc1

conformer	shape	ΔE (kJ/mol)
1	H15-N1-C2-O3 169°; N1-C2-C4-C5 177°; C4-C5-C6-C7 -179°; C6-C7-O8-C9 160°; C7-O8-C9-C10 149°	0.0
2	H15-N1-C2-O3 11°; N1-C2-C4-C5 -36°; C4-C5-C6-C7 178°; C6-C7-O8-C9 -155°; C7-O8-C9-C10 -151°	8.7
3	H15-N1-C2-O3 11°; N1-C2-C4-C5 -35°; C4-C5-C6-C7 178°; C6-C7-O8-C9 -2°; C7-O8-C9-C10 100°	8.8
4	H15-N1-C2-O3 159°; N1-C2-C4-C5 -33°; C4-C5-C6-C7 176°; C6-C7-O8-C9 1°; C7-O8-C9-C10 -92°	8.8
5	H15-N1-C2-O3 11°; N1-C2-C4-C5 -34°; C4-C5-C6-C7 177°; C6-C7-O8-C9 160°; C7-O8-C9-C10 -33°	9.0

## NC(=O)/C=C/C=C\c1ccc([N+](=O)[O-])cc1

conformer	shape	ΔE (kJ/mol)
1	H17-N1-C2-O3 -171°; N1-C2-C4-C5 -178°; C4-C5-C6-C7 175°; C6-C7-C8-C9 144°; C10-C11-N12-O13 179°	0.0
2	H17-N1-C2-O3 158°; N1-C2-C4-C5 -18°; C4-C5-C6-C7 176°; C6-C7-C8-C9 -41°; C10-C11-N12-O13 1°	6.0
3	H17-N1-C2-O3 -179°; N1-C2-C4-C5 -179°; C4-C5-C6-C7 -41°; C6-C7-C8-C9 -45°; C10-C11-N12-O13 0°	14.7
4	H17-N1-C2-O3 158°; N1-C2-C4-C5 -27°; C4-C5-C6-C7 41°; C6-C7-C8-C9 -140°; C10-C11-N12-O13 -178°	24.0

## NC(=O)/C=C/C=C/c1ccccc1

conformer	shape	ΔE (kJ/mol)
1	H14-N1-C2-O3 -7°; N1-C2-C4-C5 180°; C4-C5-C6-C7 180°; C6-C7-C8-C9 4°	0.0
2	H14-N1-C2-O3 -157°; N1-C2-C4-C5 19°; C4-C5-C6-C7 -179°; C6-C7-C8-C9 2°	6.0
3	H14-N1-C2-O3 170°; N1-C2-C4-C5 -180°; C4-C5-C6-C7 -29°; C6-C7-C8-C9 -14°	13.9
4	H14-N1-C2-O3 10°; N1-C2-C4-C5 -20°; C4-C5-C6-C7 -27°; C6-C7-C8-C9 169°	19.6

## NC(=O)/C=C/C=C\c1ccccc1

conformer	shape	ΔE (kJ/mol)
1	H14-N1-C2-O3 9°; N1-C2-C4-C5 178°; C4-C5-C6-C7 -174°; C6-C7-C8-C9 -144°	0.0
2	H14-N1-C2-O3 -10°; N1-C2-C4-C5 17°; C4-C5-C6-C7 -175°; C6-C7-C8-C9 -140°	4.4
3	H14-N1-C2-O3 -172°; N1-C2-C4-C5 -179°; C4-C5-C6-C7 -37°; C6-C7-C8-C9 136°	15.0
4	H14-N1-C2-O3 -10°; N1-C2-C4-C5 23°; C4-C5-C6-C7 -38°; C6-C7-C8-C9 -41°	24.0
5	H14-N1-C2-O3 10°; N1-C2-C4-C5 -20°; C4-C5-C6-C7 -39°; C6-C7-C8-C9 -46°	24.0

## NC(=O)/C=C\C=C/c1ccccc1

conformer	shape	ΔE (kJ/mol)
1	H14-N1-C2-O3 6°; N1-C2-C4-C5 177°; C4-C5-C6-C7 173°; C6-C7-C8-C9 140°	0.0
2	H14-N1-C2-O3 10°; N1-C2-C4-C5 -32°; C4-C5-C6-C7 167°; C6-C7-C8-C9 145°	5.8
3	H14-N1-C2-O3 -14°; N1-C2-C4-C5 -34°; C4-C5-C6-C7 -50°; C6-C7-C8-C9 -28°	18.5